Conformers (computed, gas phase, atoms numbered as in the SMILES, hydrogens last, machine-learned potential, ±0.4 kJ/mol)

CS/C=C\C=C/CCl:

conformer: shape | relative energy (kJ/mol)
1: C1-S2-C3-C4 -158°; C3-C4-C5-C6 -172°; C5-C6-C7-Cl8 -107° | 0.00
2: C1-S2-C3-C4 -178°; C3-C4-C5-C6 -177°; C5-C6-C7-Cl8 -115° | 0.46
3: C1-S2-C3-C4 162°; C3-C4-C5-C6 176°; C5-C6-C7-Cl8 -115° | 0.62
4: C1-S2-C3-C4 -165°; C3-C4-C5-C6 -54°; C5-C6-C7-Cl8 -127° | 8.65

CS/C=C\C=C\CCl:

1: C1-S2-C3-C4 161°; C3-C4-C5-C6 176°; C5-C6-C7-Cl8 -117° | 0.00
2: C1-S2-C3-C4 -179°; C3-C4-C5-C6 -178°; C5-C6-C7-Cl8 118° | 0.37
3: C1-S2-C3-C4 -160°; C3-C4-C5-C6 -176°; C5-C6-C7-Cl8 2° | 4.33
4: C1-S2-C3-C4 -180°; C3-C4-C5-C6 -180°; C5-C6-C7-Cl8 0° | 4.50
5: C1-S2-C3-C4 68°; C3-C4-C5-C6 -175°; C5-C6-C7-Cl8 -3° | 13.05

C=CN([P@](C)CCO)[C@@](C)(C(=O)O)n1cnc(Cl)n1:

1: C1-C2-N3-P4 -176°; C2-N3-P4-C5 48°; N3-P4-C6-C7 -109°; P4-C6-C7-O8 50°; C6-C7-O8-H30 48°; hydrogen bond O8-H···N19 1.94 Å | 0.00
2: C1-C2-N3-P4 -167°; C2-N3-P4-C5 39°; N3-P4-C6-C7 -95°; P4-C6-C7-O8 45°; C6-C7-O8-H30 51°; hydrogen bond O8-H···N19 1.98 Å | 6.65
3: C1-C2-N3-P4 16°; C2-N3-P4-C5 -113°; N3-P4-C6-C7 -70°; P4-C6-C7-O8 76°; C6-C7-O8-H30 174°; hydrogen bond O13-H···O8 1.81 Å | 10.91
4: C1-C2-N3-P4 -148°; C2-N3-P4-C5 26°; N3-P4-C6-C7 35°; P4-C6-C7-O8 67°; C6-C7-O8-H30 171° | 12.24
5: C1-C2-N3-P4 -149°; C2-N3-P4-C5 25°; N3-P4-C6-C7 33°; P4-C6-C7-O8 68°; C6-C7-O8-H30 173° | 19.98

O=C(O)C[C@H]1COC(=O)[C@H]1C(=O)O:

1: O1-C2-O3-H14 1°; O1-C2-C4-C5 2°; C2-C4-C5-C6 69°; C8-C10-C11-O12 157°; C10-C11-O13-H21 8°; hydrogen bond O13-H···O9 1.79 Å | 0.00
2: O1-C2-O3-H14 -2°; O1-C2-C4-C5 -10°; C2-C4-C5-C6 -66°; C8-C10-C11-O12 156°; C10-C11-O13-H21 10°; hydrogen bond O13-H···O9 1.77 Å | 2.32
3: O1-C2-O3-H14 -2°; O1-C2-C4-C5 -136°; C2-C4-C5-C6 63°; C8-C10-C11-O12 157°; C10-C11-O13-H21 8°; hydrogen bond O13-H···O9 1.80 Å | 8.51
4: O1-C2-O3-H14 0°; O1-C2-C4-C5 -1°; C2-C4-C5-C6 67°; C8-C10-C11-O12 70°; C10-C11-O13-H21 177° | 10.11
5: O1-C2-O3-H14 1°; O1-C2-C4-C5 -13°; C2-C4-C5-C6 176°; C8-C10-C11-O12 -146°; C10-C11-O13-H21 180° | 12.66

O=C(O)C[C@H]1COC(=O)[C@@H]1C(=O)O:

1: O1-C2-O3-H14 -1°; O1-C2-C4-C5 -4°; C2-C4-C5-C6 -61°; C8-C10-C11-O12 -149°; C10-C11-O13-H21 -11°; hydrogen bond O13-H···O9 1.82 Å | 0.00
2: O1-C2-O3-H14 0°; O1-C2-C4-C5 -4°; C2-C4-C5-C6 62°; C8-C10-C11-O12 -150°; C10-C11-O13-H21 -10°; hydrogen bond O13-H···O9 1.81 Å | 0.20
3: O1-C2-O3-H14 0°; O1-C2-C4-C5 -1°; C2-C4-C5-C6 64°; C8-C10-C11-O12 123°; C10-C11-O13-H21 179° | 13.92
4: O1-C2-O3-H14 -2°; O1-C2-C4-C5 102°; C2-C4-C5-C6 -49°; C8-C10-C11-O12 -136°; C10-C11-O13-H21 -10°; hydrogen bond O13-H···O9 1.98 Å | 16.26

C=CCC[C@H](CSC)S(C)(=O)=O:

1: C1-C2-C3-C4 -122°; C2-C3-C4-C5 62°; C3-C4-C5-C6 -139°; C4-C5-C6-S7 67°; C5-C6-S7-C8 71° | 0.00
2: C1-C2-C3-C4 128°; C2-C3-C4-C5 -66°; C3-C4-C5-C6 -78°; C4-C5-C6-S7 153°; C5-C6-S7-C8 -73° | 0.38
3: C1-C2-C3-C4 -109°; C2-C3-C4-C5 -57°; C3-C4-C5-C6 -56°; C4-C5-C6-S7 -45°; C5-C6-S7-C8 -87° | 5.29
4: C1-C2-C3-C4 116°; C2-C3-C4-C5 175°; C3-C4-C5-C6 52°; C4-C5-C6-S7 60°; C5-C6-S7-C8 177° | 5.30
5: C1-C2-C3-C4 -118°; C2-C3-C4-C5 -174°; C3-C4-C5-C6 -58°; C4-C5-C6-S7 -45°; C5-C6-S7-C8 -87° | 5.41